Calculated bonds broken and formed (isolated molecules, 298.15 K, bond dissociation enthalpies in kJ/mol, ±2 kJ/mol)

COC1CC(OC(C)=O)CCC1=O + hydrogen chloride, Cl -> COC1CC(OC(C)=O)CC(Cl)C1=O + hydrogen, [H][H]: ΔH 71.6 kJ/mol
  broken: C-H in COC1CC(OC(C)=O)CCC1=O 384.6, Cl-H in hydrogen chloride, Cl 431.1
  formed: C-Cl in COC1CC(OC(C)=O)CC(Cl)C1=O 308.7, H-H in hydrogen, [H][H] 435.4